## Enthalpies of isomers (calculated, gas phase, 298.15 K, from a machine-learned potential, ±0.2 kcal/mol)

### C7H10O4

isomer	ΔH relative to the lowest isomer listed (kcal/mol)
C=C[C@@H](OC)O/C=C/C(=O)O	0.0
C=C[C@@H](OC)O/C=C\C(=O)O	2.5

### C4H10SSi

isomer	ΔH relative to the lowest isomer listed (kcal/mol)
CS/C(C)=C\[SiH3]	0.0
CS/C(C)=C/[SiH3]	0.7

### C7H10O5

isomer	ΔH relative to the lowest isomer listed (kcal/mol)
CC(=O)OC[C@@H](C(=O)O)[C@@H]1CO1	0.0
CC(=O)OC[C@@H](C(=O)O)[C@H]1CO1	0.8